Conformers, calculated (gas phase, atoms numbered as in the SMILES, hydrogens last, ±0.4 kJ/mol)

C=C/C=C(\CF)C(=O)OC(F)(F)F

conformer	shape	ΔE (kJ/mol)
1	C1-C2-C3-C4 -179°; C3-C4-C5-F6 -70°; C3-C4-C7-O8 -178°; C4-C7-O9-C10 -178°; C7-O9-C10-F11 180°	0.00
2	C1-C2-C3-C4 179°; C3-C4-C5-F6 104°; C3-C4-C7-O8 -4°; C4-C7-O9-C10 179°; C7-O9-C10-F11 62°	2.40
3	C1-C2-C3-C4 180°; C3-C4-C5-F6 0°; C3-C4-C7-O8 -180°; C4-C7-O9-C10 -180°; C7-O9-C10-F11 -61°	2.79
4	C1-C2-C3-C4 37°; C3-C4-C5-F6 -87°; C3-C4-C7-O8 -175°; C4-C7-O9-C10 -177°; C7-O9-C10-F11 -62°	9.10
5	C1-C2-C3-C4 38°; C3-C4-C5-F6 -91°; C3-C4-C7-O8 -1°; C4-C7-O9-C10 -179°; C7-O9-C10-F11 179°	11.38

C=C/C=C(/CF)C(=O)c1ccc(C(F)(F)F)cc1

conformer	shape	ΔE (kJ/mol)
1	C1-C2-C3-C4 179°; C3-C4-C5-F6 116°; C3-C4-C7-O8 125°; C4-C7-C9-C10 164°; C11-C12-C13-F14 -67°	0.00
2	C1-C2-C3-C4 180°; C3-C4-C5-F6 116°; C3-C4-C7-O8 124°; C4-C7-C9-C10 162°; C11-C12-C13-F14 -26°	0.20
3	C1-C2-C3-C4 178°; C3-C4-C5-F6 6°; C3-C4-C7-O8 135°; C4-C7-C9-C10 161°; C11-C12-C13-F14 -154°	1.64
4	C1-C2-C3-C4 -178°; C3-C4-C5-F6 -74°; C3-C4-C7-O8 -40°; C4-C7-C9-C10 157°; C11-C12-C13-F14 86°	6.52
5	C1-C2-C3-C4 -178°; C3-C4-C5-F6 122°; C3-C4-C7-O8 -50°; C4-C7-C9-C10 -30°; C11-C12-C13-F14 150°	7.26

C=C/C=C(/CF)C(=O)c1ccc(F)cc1

conformer	shape	ΔE (kJ/mol)
1	C1-C2-C3-C4 178°; C3-C4-C5-F6 5°; C3-C4-C7-O8 133°; C4-C7-C9-C10 -18°	0.00
2	C1-C2-C3-C4 -178°; C3-C4-C5-F6 122°; C3-C4-C7-O8 -49°; C4-C7-C9-C10 152°	6.46
3	C1-C2-C3-C4 177°; C3-C4-C5-F6 10°; C3-C4-C7-O8 71°; C4-C7-C9-C10 -166°	6.96
4	C1-C2-C3-C4 179°; C3-C4-C5-F6 7°; C3-C4-C7-O8 66°; C4-C7-C9-C10 -164°	7.01

C=C/C=C(\CF)C(=O)c1ccc(F)cc1

conformer	shape	ΔE (kJ/mol)
1	C1-C2-C3-C4 -178°; C3-C4-C5-F6 -70°; C3-C4-C7-O8 -148°; C4-C7-C9-C10 -151°	0.00
2	C1-C2-C3-C4 178°; C3-C4-C5-F6 104°; C3-C4-C7-O8 144°; C4-C7-C9-C10 -32°	0.39
3	C1-C2-C3-C4 -180°; C3-C4-C5-F6 -73°; C3-C4-C7-O8 -31°; C4-C7-C9-C10 -27°	3.56
4	C1-C2-C3-C4 -179°; C3-C4-C5-F6 -127°; C3-C4-C7-O8 37°; C4-C7-C9-C10 -149°	11.78

C=C/C=C(/CF)C(C)=O

conformer	shape	ΔE (kJ/mol)
1	C1-C2-C3-C4 -180°; C3-C4-C5-F6 -120°; C3-C4-C7-C8 -158°	0.00
2	C1-C2-C3-C4 -179°; C3-C4-C5-F6 1°; C3-C4-C7-C8 0°	1.07
3	C1-C2-C3-C4 179°; C3-C4-C5-F6 0°; C3-C4-C7-C8 162°	5.97
4	C1-C2-C3-C4 -46°; C3-C4-C5-F6 3°; C3-C4-C7-C8 -34°	17.01

C=C/C=C(\CF)C(C)=O

conformer	shape	ΔE (kJ/mol)
1	C1-C2-C3-C4 -180°; C3-C4-C5-F6 0°; C3-C4-C7-C8 0°	0.00
2	C1-C2-C3-C4 180°; C3-C4-C5-F6 110°; C3-C4-C7-C8 174°	3.13
3	C1-C2-C3-C4 37°; C3-C4-C5-F6 -86°; C3-C4-C7-C8 5°	8.58
4	C1-C2-C3-C4 -47°; C3-C4-C5-F6 -117°; C3-C4-C7-C8 16°	17.69